# Enthalpies of isomers (calculated, isolated molecules, 298.15 K)

## C9H14N2O3 (±0.2 kcal/mol)

isomer,relative enthalpy (kcal/mol)
C=C[C@@H](N/C=C\CC(=O)O)NC(C)=O,0.0
C=C[C@@H](N/C=C/CC(=O)O)NC(C)=O,2.2

## C11H11NOS (±0.2 kcal/mol)

isomer,relative enthalpy (kcal/mol)
C=C[C@@H](C=O)S/C=C/c1ccncc1,0.0
C=C[C@@H](C=O)S/C=C\c1ccncc1,0.7

## C7H10O4 (±0.2 kcal/mol)

isomer,relative enthalpy (kcal/mol)
O=CCOC(=O)/C=C\CCO,1.8
O=CCOC(=O)/C=C/CCO,0.0

## C13H25N (±0.2 kcal/mol)

isomer,relative enthalpy (kcal/mol)
C[C@@H]1CCC[C@@H]2CCC[C@H](N(C)C)[C@@H]21,2.6
C[C@@H]1CCC[C@H]2CCC[C@@H](N(C)C)[C@H]21,0.3
C[C@@H]1CCC[C@@H]2CCC[C@@H](N(C)C)[C@@H]21,0.0
C[C@@H]1CCC[C@@H]2CCC[C@H](N(C)C)[C@H]21,1.0

## C13H19BClN3O4S (±0.3 kcal/mol)

isomer,relative enthalpy (kcal/mol)
CS(=O)(=O)c1nc(Cl)c(B(O)O)cc1/C=C/N1CC[C@@H](CN)C1,0.0
CS(=O)(=O)c1nc(Cl)c(B(O)O)cc1/C=C\N1CC[C@@H](CN)C1,5.9

## C11H15NOS (±0.6 kcal/mol)

isomer,relative enthalpy (kcal/mol)
CN(c1ccccc1)[C@@H]1CCS[C@@H]1O,28.8
NC(=O)[C@H]1CC[C@H](c2cccs2)CC1,0.0
CO/C(CSC)=N/Cc1ccccc1,34.4

## C14H22N4O4S (±0.3 kcal/mol)

isomer,relative enthalpy (kcal/mol)
CC[C@@](C)(c1nc(/C=N/OC)sc1N(C)C)[C@H](/C=N\O)C(=O)O,0.6
CC[C@@](C)(c1nc(/C=N/OC)sc1N(C)C)[C@H](/C=N/O)C(=O)O,0.0
CC[C@@](C)(c1nc(/C=N/OC)sc1N(C)C)[C@@H](/C=N\O)C(=O)O,1.2
CC[C@@](C)(c1nc(/C=N/OC)sc1N(C)C)[C@@H](/C=N/O)C(=O)O,0.8

## C10H21NO (±0.5 kcal/mol)

isomer,relative enthalpy (kcal/mol)
CN(C)[C@@H]1C[C@@H](C(C)(C)C)CO1,14.8
CCO[C@@H]1C[C@@H](C)N[C@H]1C(C)C,9.4
CC[C@@H]1CN(C(C)(C)C)CCO1,13.1
CC(C)[C@@H]1CCC[C@H](N(C)C)O1,10.0
CC[C@@H]1COCCC[C@H]1CCN,16.0
CN(C)[C@@H]1CO[C@@H](C(C)(C)C)C1,16.8
CCN1CCO[C@@H](C(C)(C)C)C1,12.4
CC(C)(C)[C@@H]1CCC[C@H](CN)O1,0.0